Acidities, computed (isolated molecules, 298.15 K, ±0.5 kcal/mol)

CS(=O)(=O)c1cscc1C#N:

ion formed: atom; deprotonation enthalpy (kcal/mol)
[CH2-]S(=O)(=O)c1cscc1C#N: C; 354.7

CS(=O)(=O)c1cscc1C(=O)O:

CS(=O)(=O)c1cscc1C(=O)[O-]: O; 328.3
[CH2-]S(=O)(=O)c1cscc1C(=O)O: C; 347.0